Conformers (calculated, gas phase, atoms numbered as in the SMILES, hydrogens last, from a machine-learned potential, ±0.4 kJ/mol)

**C#CC(C)(C)CC(=O)OC**

conformer	shape	ΔE (kJ/mol)
1	C2-C3-C6-C7 180°; C3-C6-C7-O8 0°; C6-C7-O9-C10 -180°	0.00
2	C2-C3-C6-C7 -173°; C3-C6-C7-O8 -76°; C6-C7-O9-C10 -178°	0.18
3	C2-C3-C6-C7 -54°; C3-C6-C7-O8 -69°; C6-C7-O9-C10 -177°	0.38
4	C2-C3-C6-C7 61°; C3-C6-C7-O8 -90°; C6-C7-O9-C10 -178°	4.59

**CC(C)[C@H]1CCC[C@H](C)N1CCCO**

conformer	shape	ΔE (kJ/mol)
1	C1-C2-C4-C5 174°; C8-N10-C11-C12 -116°; N10-C11-C12-C13 53°; C11-C12-C13-O14 -70°; C12-C13-O14-H39 37°; C2 on C4 equatorial; C9 on C8 axial; C11 on N10 axial; hydrogen bond O14-H···N10 1.93 Å	0.00
2	C1-C2-C4-C5 46°; C8-N10-C11-C12 -118°; N10-C11-C12-C13 59°; C11-C12-C13-O14 62°; C12-C13-O14-H39 -180°; C2 on C4 equatorial; C9 on C8 axial; C11 on N10 axial	0.67
3	C1-C2-C4-C5 57°; C8-N10-C11-C12 53°; N10-C11-C12-C13 169°; C11-C12-C13-O14 -64°; C12-C13-O14-H39 179°; C2 on C4 equatorial; C9 on C8 axial; C11 on N10 equatorial	1.68
4	C1-C2-C4-C5 64°; C8-N10-C11-C12 -82°; N10-C11-C12-C13 -162°; C11-C12-C13-O14 69°; C12-C13-O14-H39 -175°; C2 on C4 equatorial; C9 on C8 axial; C11 on N10 equatorial	7.19
5	C1-C2-C4-C5 70°; C8-N10-C11-C12 131°; N10-C11-C12-C13 -171°; C11-C12-C13-O14 -177°; C12-C13-O14-H39 -57°; C2 on C4 equatorial; C9 on C8 axial; C11 on N10 equatorial	7.34

**CC[C@H]1CO[C@H](CCCc2ccsc2)[C@@H]1O**

conformer	shape	ΔE (kJ/mol)
1	C1-C2-C3-C4 171°; O5-C6-C7-C8 -176°; C6-C7-C8-C9 -175°; C7-C8-C9-C10 -59°; C8-C9-C10-C11 -60°	0.00
2	C1-C2-C3-C4 66°; O5-C6-C7-C8 66°; C6-C7-C8-C9 -180°; C7-C8-C9-C10 -61°; C8-C9-C10-C11 -69°	0.62
3	C1-C2-C3-C4 77°; O5-C6-C7-C8 172°; C6-C7-C8-C9 160°; C7-C8-C9-C10 -65°; C8-C9-C10-C11 -61°	0.65
4	C1-C2-C3-C4 171°; O5-C6-C7-C8 -178°; C6-C7-C8-C9 -177°; C7-C8-C9-C10 179°; C8-C9-C10-C11 -67°	1.46
5	C1-C2-C3-C4 75°; O5-C6-C7-C8 56°; C6-C7-C8-C9 59°; C7-C8-C9-C10 56°; C8-C9-C10-C11 -111°	6.41

**CC[C@H]1CO[C@@H](CCCc2ccsc2)[C@@H]1O**

conformer	shape	ΔE (kJ/mol)
1	C1-C2-C3-C4 65°; O5-C6-C7-C8 -65°; C6-C7-C8-C9 177°; C7-C8-C9-C10 60°; C8-C9-C10-C11 66°	0.00
2	C1-C2-C3-C4 73°; O5-C6-C7-C8 -61°; C6-C7-C8-C9 -63°; C7-C8-C9-C10 -59°; C8-C9-C10-C11 89°	1.95
3	C1-C2-C3-C4 64°; O5-C6-C7-C8 -63°; C6-C7-C8-C9 -178°; C7-C8-C9-C10 -61°; C8-C9-C10-C11 -63°	2.38
4	C1-C2-C3-C4 176°; O5-C6-C7-C8 -57°; C6-C7-C8-C9 177°; C7-C8-C9-C10 -61°; C8-C9-C10-C11 -62°	2.68
5	C1-C2-C3-C4 65°; O5-C6-C7-C8 -64°; C6-C7-C8-C9 179°; C7-C8-C9-C10 61°; C8-C9-C10-C11 -94°	4.18